**Computed reaction enthalpies from bond strengths (gas phase, 298.15 K, bond dissociation enthalpies in kJ/mol, machine-learned potential, ±2 kJ/mol)**

NC(=O)c1cccc(OCO)c1 + hydrogen fluoride (F) → NF + O=Cc1cccc(OCO)c1: ΔH 308.1 kJ/mol
  broken: N-C in NC(=O)c1cccc(OCO)c1 410.5, F-H in hydrogen fluoride (F) 570.3
  formed: N-F in NF 291.8, C-H in O=Cc1cccc(OCO)c1 380.9